Calculated reaction enthalpies from bond strengths (isolated molecules, 298.15 K, bond dissociation enthalpies in kJ/mol, ±2 kJ/mol)

CC(=O)NCNC(=O)NCO + ClCl → CC(=O)NCCl + O=C(NCl)NCO; broken C-N in CC(=O)NCNC(=O)NCO 381, Cl-Cl in ClCl 242; formed C-Cl in CC(=O)NCCl 323, N-Cl in O=C(NCl)NCO 259; ΔH 623 - 582 = 41 kJ/mol

CC(=O)OCNC(=O)NCC(=O)O + C → CNC(=O)NCC(=O)O + COC(C)=O; broken N-C in CC(=O)OCNC(=O)NCC(=O)O 400, C-H in C 438; formed N-C in CNC(=O)NCC(=O)O 377, C-H in COC(C)=O 416; ΔH 838 - 793 = 45 kJ/mol

CC(=O)OCNC(=O)NCC(C)C + S → CC(C)CNC(=O)NCS + CC(=O)O; broken C-O in CC(=O)OCNC(=O)NCC(C)C 367, S-H in S 380; formed C-S in CC(C)CNC(=O)NCS 293, O-H in CC(=O)O 457; ΔH 747 - 750 = -3 kJ/mol